Computed conformers of C#CCCSSC[S@](C)=O (gas phase, atoms numbered as in the SMILES, hydrogens last, ±0.1 kcal/mol)

conformer	shape	relative energy (kcal/mol)
1	C2-C3-C4-S5 -61°; C3-C4-S5-S6 -54°; C4-S5-S6-C7 -85°; S5-S6-C7-S8 98°; S6-C7-S8-C9 60°	0.00
2	C2-C3-C4-S5 -63°; C3-C4-S5-S6 -57°; C4-S5-S6-C7 -85°; S5-S6-C7-S8 98°; S6-C7-S8-C9 61°	0.00
3	C2-C3-C4-S5 63°; C3-C4-S5-S6 55°; C4-S5-S6-C7 85°; S5-S6-C7-S8 -101°; S6-C7-S8-C9 177°	1.15
4	C2-C3-C4-S5 -58°; C3-C4-S5-S6 -60°; C4-S5-S6-C7 92°; S5-S6-C7-S8 96°; S6-C7-S8-C9 -74°	1.70
5	C2-C3-C4-S5 64°; C3-C4-S5-S6 64°; C4-S5-S6-C7 89°; S5-S6-C7-S8 -83°; S6-C7-S8-C9 -71°	1.88